## Enthalpies of homolysis, calculated (isolated molecules, 298.15 K, some bonds left out, ±0.6 kcal/mol)

### CC(=O)NC(C)(C)CCN

bond  radicals formed                               enthalpy of homolysis (kcal/mol)
C-C   C[C](CCN)NC(C)=O + [CH3] (methyl radical)     82.4
C-C   [CH2]C(C)(C)NC(C)=O + [CH2]N                  83.8
C-C   C[C](C)NC(C)=O + [CH2]CN                      84.7
C-C   [CH3] (methyl radical) + CC(C)(CCN)N[C]=O     85.4
C-N   [CH2]CC(C)(C)NC(C)=O + [NH2] (amino radical)  85.4
C-H   CC(=O)NC(C)(C)C[CH]N + [H] (hydrogen atom)    89.9
C-N   CC([NH])=O + C[C](C)CCN                       94.6
C-N   C[C]=O (acetyl radical) + CC(C)([NH])CCN      95.7
N-H   CC(=O)NC(C)(C)CC[NH] + [H] (hydrogen atom)    98.2
C-H   [CH2]C(=O)NC(C)(C)CCN + [H] (hydrogen atom)   98.3
C-H   [CH2]C(C)(CCN)NC(C)=O + [H] (hydrogen atom)   100.7
N-H   CC(=O)[N]C(C)(C)CCN + [H] (hydrogen atom)     107.5

### COC(=O)c1cccc(S(=O)(=O)NCCN)c1

bond  radicals formed                                            enthalpy of homolysis (kcal/mol)
N-S   COC(=O)c1cccc([S](=O)=O)c1 + [NH]CCN                       76.0
C-C   [CH2]NS(=O)(=O)c1cccc(C(=O)OC)c1 + [CH2]N                  80.6
C-S   COC(=O)c1c[c]ccc1 + NCCN[S](=O)=O                          84.7
C-O   [CH3] (methyl radical) + NCCNS(=O)(=O)c1cccc(C([O])=O)c1   88.5
C-N   [CH2]CNS(=O)(=O)c1cccc(C(=O)OC)c1 + [NH2] (amino radical)  88.6
C-H   COC(=O)c1cccc(S(=O)(=O)NC[CH]N)c1 + [H] (hydrogen atom)    92.4
C-N   COC(=O)c1cccc(S([NH])(=O)=O)c1 + [CH2]CN                   92.8
C-H   COC(=O)c1cccc(S(=O)(=O)N[CH]CN)c1 + [H] (hydrogen atom)    94.2
C-H   [CH2]OC(=O)c1cccc(S(=O)(=O)NCCN)c1 + [H] (hydrogen atom)   99.4
N-H   COC(=O)c1cccc(S(=O)(=O)NCC[NH])c1 + [H] (hydrogen atom)    100.7
C-O   C[O] (methoxy radical) + NCCNS(=O)(=O)c1cccc([C]=O)c1      101.3
N-H   COC(=O)c1cccc(S(=O)(=O)[N]CCN)c1 + [H] (hydrogen atom)     102.7
C-C   CO[C]=O + NCCNS(=O)(=O)c1c[c]ccc1                          107.7
C-H   COC(=O)c1c[c]cc(S(=O)(=O)NCCN)c1 + [H] (hydrogen atom)     113.4
C-H   COC(=O)c1[c]ccc(S(=O)(=O)NCCN)c1 + [H] (hydrogen atom)     114.3
C-H   COC(=O)c1cc[c]c(S(=O)(=O)NCCN)c1 + [H] (hydrogen atom)     114.4
C-H   COC(=O)c1[c]c(S(=O)(=O)NCCN)ccc1 + [H] (hydrogen atom)     114.9

### CC(=O)NCNC(=O)NC[N+](=O)[O-]

bond  radicals formed                                         enthalpy of homolysis (kcal/mol)
C-N   [CH2]NC(=O)NCNC(C)=O + O=[N+][O-]                       56.8
C-H   CC(=O)NCNC(=O)N[CH][N+](=O)[O-] + [H] (hydrogen atom)   87.9
C-C   [CH3] (methyl radical) + O=[C]NCNC(=O)NC[N+](=O)[O-]    90.0
C-N   [CH2]NC(C)=O + [NH]C(=O)NC[N+](=O)[O-]                  92.1
C-H   CC(=O)N[CH]NC(=O)NC[N+](=O)[O-] + [H] (hydrogen atom)   93.2
C-N   CC(=O)NCNC([NH])=O + [CH2][N+](=O)[O-]                  94.2
C-N   CC([NH])=O + [CH2]NC(=O)NC[N+](=O)[O-]                  95.3
C-N   CC(=O)NCN[C]=O + [NH]C[N+](=O)[O-]                      96.5
C-H   [CH2]C(=O)NCNC(=O)NC[N+](=O)[O-] + [H] (hydrogen atom)  98.3
C-N   C[C]=O (acetyl radical) + [NH]CNC(=O)NC[N+](=O)[O-]     99.7
C-N   CC(=O)NC[NH] + O=[C]NC[N+](=O)[O-]                      101.4
N-H   CC(=O)NC[N]C(=O)NC[N+](=O)[O-] + [H] (hydrogen atom)    108.6
N-H   CC(=O)NCNC(=O)[N]C[N+](=O)[O-] + [H] (hydrogen atom)    108.6
N-H   CC(=O)[N]CNC(=O)NC[N+](=O)[O-] + [H] (hydrogen atom)    110.2

### CCc1ccc(CO)s1

bond  radicals formed                             enthalpy of homolysis (kcal/mol)
C-C   [CH3] (methyl radical) + [CH2]c1ccc(CO)s1   74.8
C-O   [CH2]c1ccc(CC)s1 + [OH] (hydroxyl radical)  78.4
C-H   CCc1ccc([CH]O)s1 + [H] (hydrogen atom)      82.8
C-H   C[CH]c1ccc(CO)s1 + [H] (hydrogen atom)      84.0
C-H   [CH2]Cc1ccc(CO)s1 + [H] (hydrogen atom)     101.7
C-C   CCc1cc[c]s1 + [CH2]O                        104.2
O-H   CCc1ccc(C[O])s1 + [H] (hydrogen atom)       106.4
C-C   [CH2]C (ethyl radical) + OCc1cc[c]s1        107.2
C-H   CCc1c[c]c(CO)s1 + [H] (hydrogen atom)       115.2
C-H   CCc1[c]cc(CO)s1 + [H] (hydrogen atom)       115.3

### CC(C)(C)CC=Cc1cccc(C(F)(F)F)c1

bond  radicals formed                                             enthalpy of homolysis (kcal/mol)
C-C   C[C](C)C (tert-butyl radical) + [CH2]C=Cc1cccc(C(F)(F)F)c1  68.3
C-H   CC(C)(C)[CH]C=Cc1cccc(C(F)(F)F)c1 + [H] (hydrogen atom)     84.4
C-C   [CH3] (methyl radical) + C[C](C)CC=Cc1cccc(C(F)(F)F)c1      87.6
C-C   [CH2]C(C)(C)C + [CH]=Cc1cccc(C(F)(F)F)c1                    101.9
C-H   [CH2]C(C)(C)CC=Cc1cccc(C(F)(F)F)c1 + [H] (hydrogen atom)    102.6
C-H   CC(C)(C)CC=[C]c1cccc(C(F)(F)F)c1 + [H] (hydrogen atom)      104.1
C-H   CC(C)(C)C[C]=Cc1cccc(C(F)(F)F)c1 + [H] (hydrogen atom)      107.1
C-C   CC(C)(C)CC=Cc1c[c]ccc1 + F[C](F)F                           110.5
C-H   CC(C)(C)CC=Cc1[c]ccc(C(F)(F)F)c1 + [H] (hydrogen atom)      112.4
C-H   CC(C)(C)CC=Cc1c[c]cc(C(F)(F)F)c1 + [H] (hydrogen atom)      113.2
C-H   CC(C)(C)CC=Cc1[c]c(C(F)(F)F)ccc1 + [H] (hydrogen atom)      113.3
C-H   CC(C)(C)CC=Cc1cc[c]c(C(F)(F)F)c1 + [H] (hydrogen atom)      114.5
C-C   [CH]=CCC(C)(C)C + FC(F)(F)c1c[c]ccc1                        117.7
C-F   CC(C)(C)CC=Cc1cccc([C](F)F)c1 + [F] (fluorine atom)         119.4